## Isomers, calculated (gas phase, 298.15 K, ±1.3 kJ/mol)

### C13H13FO2

isomer                                  ΔH relative to the lowest isomer listed (kJ/mol)
CC(=O)[C@@H]1CC[C@H](c2ccc(F)cc2)C1=O   0.0
CC(=O)[C@@H]1CC[C@@H](c2ccc(F)cc2)C1=O  2.5

### C18H12N4O2

isomer                                   ΔH relative to the lowest isomer listed (kJ/mol)
C#CO/N=C\c1cnnc(C(=O)Nc2ccc3ccccc3c2)c1  11.8
C#CO/N=C/c1cnnc(C(=O)Nc2ccc3ccccc3c2)c1  0.0